**Isomers (computed, gas phase, 298.15 K)**

C10H11NO4Si (±3 kJ/mol):

| isomer | relative enthalpy (kJ/mol) |
| --- | --- |
| O=C(/C=C\[SiH3])OCc1ccc([N+](=O)[O-])cc1 | 46 |
| O=C(/C=C(\O)c1ccc([N+](=O)[O-])cc1)C[SiH3] | 0 |
| O=C(C[SiH3])C(=O)Cc1ccc([N+](=O)[O-])cc1 | 26 |
| O=C(/C=C/c1ccc([N+](=O)[O-])cc1)OC[SiH3] | 47 |

C7H14O2Si (±0.8 kJ/mol):

| isomer | relative enthalpy (kJ/mol) |
| --- | --- |
| O=C(O)[C@@H]1CC[C@@H]([SiH3])CC1 | 0 |
| O=C(O)[C@@H]1CC[C@H]([SiH3])CC1 | 2 |

C11H9F3O (±3 kJ/mol):

| isomer | relative enthalpy (kJ/mol) |
| --- | --- |
| C=CCC(=O)c1ccc(C(F)(F)F)cc1 | 0 |
| FC(F)(F)OC=C=CCc1ccccc1 | 124 |
| C=C(/C=C/OC(F)(F)F)c1ccccc1 | 44 |
| FC(F)(F)OC1=C[C@H]1Cc1ccccc1 | 205 |
| CC#C[C@H](OC(F)(F)F)c1ccccc1 | 111 |
| O=CC/C=C/c1cccc(C(F)(F)F)c1 | 10 |
| C#CC[C@H](OC(F)(F)F)c1ccccc1 | 109 |
| C=C[C@H]1O[C@@H]1c1ccc(C(F)(F)F)cc1 | 98 |